## Computed tautomeric equilibria (isolated molecules, 298.15 K, ±1.7 to 4 kJ/mol)

tautomer A	tautomer B	ΔH (A to B) (kJ/mol)	ΔG (A to B) (kJ/mol)
C#Cc1cc(CN)cc(SCc2nc[nH]n2)c1N	C#Cc1cc(CN)cc(SCc2ncn[nH]2)c1N	-6.7	-4.5
C#Cc1cc(CN)cc(SCc2nc[nH]n2)c1N	C#Cc1cc(CN)cc(SCc2nnc[nH]2)c1N	13.5	15.0
C#Cc1cc(NN)ns1	C#Cc1cc(=NN)[nH]s1	81.3	76.9
C#Cc1cc(O)c(Cl)c(CNN)n1	C#Cc1cc(=O)c(Cl)c(CNN)[nH]1	17.1	15.7
C#Cc1cc(O)c(Cl)c(CNN)n1	C#CC1=CC(=O)C(Cl)C(CNN)=N1	100.7	97.7
C#Cc1cc(OB(O)O)cnc1NC(=O)CC	C#Cc1cc(OB(O)O)c[nH]c1=NC(O)=CC	139.4	137.2
C#Cc1cc(OB(O)O)cnc1NC(=O)CC	C#Cc1cc(OB(O)O)c[nH]c1=NC(=O)CC	53.2	53.8
C#Cc1cc(OB(O)O)cnc1NC(=O)CC	C#Cc1cc(OB(O)O)cnc1N=C(O)CC	23.2	24.1
C#Cc1cc(OB(O)O)cnc1NC(=O)CC	C#Cc1cc(OB(O)O)cnc1NC(O)=CC	87.2	85.6
C#Cc1cc(S(C)(=O)=O)c(Nc2ccc(C)cc2)s1	C#CC1=CC(S(C)(=O)=O)C(=Nc2ccc(C)cc2)S1	45.7	44.2
C#Cc1cc(S)cc(S(N)(=O)=O)c1	C#CC1=CC(S(N)(=O)=O)=CC(=S)C1	100.5	99.5
C#Cc1cc2c(cc1CNC(C)=O)OCN2	C#Cc1cc2c(cc1CN=C(C)O)OCN2	58.2	58.3
C#Cc1cc2c(cc1CNC(C)=O)OCN2	C#Cc1cc2c(cc1CNC(=C)O)OCN2	108.1	112.0
C#Cc1cc2ccccc2c2[nH]ncc12	C#Cc1cc2ccccc2c2n[nH]cc12	5.8	6.4
C#Cc1ccc(C(C)c2ccnnn2)cc1Oc1cnc[nH]1	C#Cc1ccc(C(C)c2ccnnn2)cc1Oc1c[nH]cn1	-21.8	-20.9
C#Cc1ccc(C=Cc2ccc(S(N)(=O)=O)nc2N)cc1C	C#Cc1ccc(CC=C2C=CC(S(N)(=O)=O)=NC2=N)cc1C	111.8	113.2
C#Cc1ccc(C=Cc2ccc(S(N)(=O)=O)nc2N)cc1C	C#Cc1ccc(C=Cc2ccc(S(N)(=O)=O)[nH]c2=N)cc1C	63.6	64.6
C#Cc1ccc(Cl)c(NC(=O)C2CCCC2[N+](=O)[O-])c1CC	C#Cc1ccc(Cl)c(NC(O)=C2CCCC2=[N+]([O-])O)c1CC	89.6	89.0
C#Cc1ccc(Cl)c(NC(=O)C2CCCC2[N+](=O)[O-])c1CC	C#Cc1ccc(Cl)c(N=C(O)C2CCCC2[N+](=O)[O-])c1CC	41.2	40.9
C#Cc1ccc(Cl)c(NC(=O)C2CCCC2[N+](=O)[O-])c1CC	C#Cc1ccc(Cl)c(NC(O)=C2CCCC2[N+](=O)[O-])c1CC	75.0	75.6
C#Cc1ccc(Cl)c(NC(=O)C2CCCC2[N+](=O)[O-])c1CC	C#Cc1ccc(Cl)c(NC(=O)C2CCCC2=[N+]([O-])O)c1CC	27.5	28.4
C#Cc1ccc(P(C)CC=O)cc1C	C#Cc1ccc(P(C)C=CO)cc1C	24.8	24.8